Computed bond strengths of C#CCC=CC=CC(=O)O (gas phase, 298.15 K, machine-learned potential, ±0.5 kcal/mol)

bond: radicals formed, bond dissociation enthalpy (kcal/mol)
C-H: [C]#CCC=CC=CC(=O)O + [H], 134.0
C-C: [CH]=CCC#C + [CH]=CC(=O)O, 120.0
C-H: C#CCC=CC=[C]C(=O)O + [H], 113.6
C-H: C#CC[C]=CC=CC(=O)O + [H], 110.6
O-H: C#CCC=CC=CC([O])=O + [H], 109.6
C-O: C#CCC=CC=C[C]=O + [OH], 108.6
C-C: [CH]=CC=CCC#C + O=[C]O, 106.7
C-H: C#CCC=C[C]=CC(=O)O + [H], 104.2
C-C: [C]#C + [CH2]C=CC=CC(=O)O, 104.2
C-H: C#CCC=[C]C=CC(=O)O + [H], 100.9
C-C: C#C[CH2] + [CH]=CC=CC(=O)O, 91.3
C-H: C#C[CH]C=CC=CC(=O)O + [H], 74.7